## Calculated geometry and vibrations (gas phase, Å, at the energy minimum)

### O/N=C\[C@@H](c1cnoc1)c1nccs1, C8H7N3O2S

Harmonic vibrations (cm^-1): 20, 34, 57, 84, 117, 131, 232, 262, 276, 307, 386, 421, 530, 536, 600, 613, 640, 664, 679, 736, 770, 783, 863, 867, 890, 893, 901, 908, 917, 919, 930, 1026, 1070, 1083, 1128, 1148, 1183, 1212, 1266, 1285, 1313, 1331, 1356, 1390, 1425, 1469, 1480, 1543, 1647, 1704, 3088, 3198, 3233, 3256, 3267, 3286, 3844
Zero-point energy: 93.2 kcal/mol
Entropy at 298.15 K (vibrations below 60 cm^-1 counted as 60): 465.7 J/(mol K)
Rotational constants (GHz): 0.864, 0.472, 0.359

21
O/N=C\[C@@H](c1cnoc1)c1nccs1
O -0.192 -0.170 3.242
N -0.211 1.127 2.699
C -0.030 1.106 1.439
C 0.181 -0.129 0.596
C -1.145 -0.671 0.140
C -2.047 -1.482 0.885
N -3.129 -1.766 0.212
O -2.977 -1.133 -1.018
C -1.800 -0.492 -1.034
C 1.078 0.196 -0.564
N 0.824 1.132 -1.434
C 1.815 1.190 -2.381
C 2.829 0.294 -2.229
S 2.542 -0.667 -0.844
H -0.305 0.004 4.179
H -0.058 2.071 0.950
H 0.663 -0.882 1.219
H -1.931 -1.858 1.888
H -1.557 0.050 -1.929
H 1.747 1.919 -3.173
H 3.702 0.158 -2.843

### CS[C@@H](F)CC(F)F, C4H7F3S

Harmonic vibrations (cm^-1): 54, 66, 111, 117, 155, 210, 269, 346, 417, 494, 519, 574, 739, 815, 878, 934, 983, 992, 1084, 1121, 1133, 1157, 1242, 1277, 1341, 1363, 1379, 1413, 1445, 1472, 1477, 1493, 3054, 3074, 3087, 3122, 3139, 3147, 3160
Zero-point energy: 69.8 kcal/mol
Entropy at 298.15 K (vibrations below 60 cm^-1 counted as 60): 405.2 J/(mol K)
Rotational constants (GHz): 3.814, 0.761, 0.729

15
CS[C@@H](F)CC(F)F
C -1.400 -2.470 0.253
S -0.239 -1.633 -0.841
C -0.019 -0.132 0.099
F 0.643 -0.390 1.301
C 0.803 0.860 -0.693
C 0.999 2.147 0.064
F 1.738 3.002 -0.688
F -0.207 2.742 0.278
H -0.945 -2.651 1.222
H -1.642 -3.420 -0.215
H -2.310 -1.884 0.363
H -0.991 0.278 0.372
H 1.781 0.432 -0.912
H 0.301 1.092 -1.631
H 1.488 2.028 1.028

### O=CC[C@@H](CCF)c1ccc(Cl)cc1, C11H12ClFO

Harmonic vibrations (cm^-1): 34, 39, 52, 77, 103, 134, 165, 178, 194, 252, 305, 312, 375, 397, 414, 492, 506, 552, 613, 643, 695, 729, 745, 788, 839, 843, 871, 921, 931, 964, 981, 1021, 1035, 1069, 1083, 1105, 1120, 1129, 1132, 1199, 1216, 1226, 1234, 1273, 1306, 1319, 1328, 1381, 1388, 1400, 1419, 1429, 1448, 1452, 1478, 1521, 1532, 1621, 1647, 1782, 2930, 3014, 3032, 3056, 3061, 3075, 3089, 3117, 3169, 3194, 3211, 3215
Zero-point energy: 129.5 kcal/mol
Entropy at 298.15 K (vibrations below 60 cm^-1 counted as 60): 495.1 J/(mol K)
Rotational constants (GHz): 0.826, 0.352, 0.293

26
O=CC[C@@H](CCF)c1ccc(Cl)cc1
O -1.355 0.166 2.842
C -2.208 0.301 2.000
C -2.118 -0.255 0.605
C -0.743 -0.810 0.247
C -0.824 -1.642 -1.035
C 0.482 -2.307 -1.392
F 0.859 -3.171 -0.368
C 0.282 0.296 0.135
C 1.354 0.366 1.022
C 2.311 1.369 0.917
C 2.193 2.314 -0.091
Cl 3.379 3.568 -0.232
C 1.134 2.273 -0.988
C 0.187 1.264 -0.867
H -3.142 0.843 2.234
H -2.882 -1.039 0.535
H -2.432 0.525 -0.095
H -0.430 -1.469 1.057
H -1.591 -2.411 -0.920
H -1.124 -1.013 -1.878
H 0.390 -2.900 -2.301
H 1.284 -1.579 -1.513
H 1.433 -0.366 1.813
H 3.137 1.422 1.611
H 1.058 3.017 -1.767
H -0.635 1.238 -1.571

### N#CCCOC(=S)CC1CC1, C8H11NOS

Harmonic vibrations (cm^-1): 28, 54, 58, 85, 113, 164, 191, 293, 303, 350, 364, 378, 410, 549, 604, 635, 742, 774, 814, 838, 844, 868, 912, 962, 994, 1024, 1053, 1063, 1085, 1097, 1118, 1145, 1200, 1212, 1231, 1251, 1258, 1290, 1316, 1347, 1368, 1409, 1429, 1471, 1473, 1481, 1494, 1516, 2301, 3057, 3072, 3085, 3123, 3127, 3146, 3154, 3155, 3169, 3234, 3248
Zero-point energy: 112.3 kcal/mol
Entropy at 298.15 K (vibrations below 60 cm^-1 counted as 60): 452.6 J/(mol K)
Rotational constants (GHz): 1.021, 0.858, 0.530

22
N#CCCOC(=S)CC1CC1
N 0.768 3.122 0.453
C 1.270 2.404 -0.301
C 1.905 1.479 -1.239
C 2.418 0.228 -0.542
O 1.351 -0.452 0.122
C 0.551 -1.254 -0.588
S 0.725 -1.620 -2.169
C -0.589 -1.724 0.267
C -1.722 -0.723 0.196
C -2.642 -0.573 1.372
C -1.660 0.518 1.039
H 2.739 1.986 -1.725
H 1.187 1.202 -2.009
H 2.879 -0.436 -1.270
H 3.119 0.479 0.248
H -0.918 -2.698 -0.088
H -0.245 -1.811 1.299
H -2.166 -0.625 -0.785
H -3.688 -0.395 1.174
H -2.441 -1.181 2.242
H -2.038 1.438 0.622
H -0.801 0.637 1.682

### CS[C@@H]1CCC=C[C@H]1[C@@H]1CO1, C9H14OS

Harmonic vibrations (cm^-1): 56, 65, 76, 140, 157, 166, 178, 253, 300, 327, 357, 442, 481, 521, 573, 702, 726, 750, 790, 847, 853, 880, 910, 945, 961, 976, 985, 993, 1015, 1053, 1075, 1100, 1121, 1140, 1161, 1165, 1182, 1200, 1252, 1265, 1286, 1297, 1333, 1351, 1361, 1379, 1387, 1432, 1444, 1476, 1482, 1488, 1493, 1532, 1703, 3022, 3034, 3035, 3042, 3054, 3072, 3097, 3108, 3127, 3128, 3144, 3150, 3173, 3204
Zero-point energy: 134.3 kcal/mol
Entropy at 298.15 K (vibrations below 60 cm^-1 counted as 60): 444.6 J/(mol K)
Rotational constants (GHz): 1.166, 0.846, 0.591

25
CS[C@@H]1CCC=C[C@H]1[C@@H]1CO1
C -1.572 0.415 2.674
S -1.513 -0.951 1.503
C -0.926 -0.051 0.037
C -1.243 -0.878 -1.206
C -0.488 -2.201 -1.206
C 0.961 -2.002 -0.876
C 1.430 -0.897 -0.294
C 0.573 0.270 0.112
C 0.895 1.478 -0.732
C 1.908 2.443 -0.316
O 0.514 2.739 -0.175
H -0.582 0.827 2.861
H -1.967 0.015 3.604
H -2.233 1.201 2.312
H -1.485 0.886 0.008
H -2.318 -1.048 -1.271
H -0.948 -0.301 -2.086
H -0.932 -2.891 -0.481
H -0.582 -2.684 -2.180
H 1.647 -2.807 -1.110
H 2.491 -0.811 -0.088
H 0.822 0.545 1.141
H 0.687 1.388 -1.794
H 2.433 2.278 0.617
H 2.428 3.036 -1.057

### CS[C@@H]1CCC=C[C@H]1[C@H]1CO1, C9H14OS

Harmonic vibrations (cm^-1): 52, 65, 84, 134, 146, 176, 209, 258, 275, 310, 366, 417, 443, 521, 552, 684, 710, 745, 802, 849, 863, 889, 927, 941, 973, 978, 983, 998, 1028, 1047, 1088, 1105, 1115, 1140, 1161, 1175, 1198, 1208, 1228, 1275, 1281, 1292, 1307, 1357, 1364, 1377, 1378, 1423, 1453, 1477, 1483, 1490, 1497, 1535, 1702, 3000, 3012, 3016, 3042, 3045, 3067, 3095, 3112, 3116, 3131, 3147, 3159, 3180, 3210
Zero-point energy: 134.2 kcal/mol
Entropy at 298.15 K (vibrations below 60 cm^-1 counted as 60): 445.3 J/(mol K)
Rotational constants (GHz): 1.057, 0.919, 0.523

25
CS[C@@H]1CCC=C[C@H]1[C@H]1CO1
C -1.008 -1.837 2.448
S -1.167 -0.180 1.761
C 0.038 -0.290 0.409
C 1.479 -0.291 0.903
C 2.439 -0.529 -0.257
C 2.104 0.353 -1.423
C 0.943 1.001 -1.535
C -0.192 0.879 -0.550
C -1.486 0.727 -1.309
C -2.696 1.448 -0.933
O -1.902 1.879 -2.046
H -1.259 -2.586 1.700
H -1.718 -1.906 3.269
H -0.009 -2.018 2.835
H -0.161 -1.225 -0.127
H 1.683 0.679 1.362
H 1.619 -1.050 1.673
H 2.403 -1.579 -0.567
H 3.466 -0.344 0.063
H 2.851 0.473 -2.198
H 0.759 1.649 -2.383
H -0.263 1.809 0.026
H -1.593 -0.205 -1.858
H -2.665 2.101 -0.070
H -3.665 1.044 -1.194